**Conformers of O[C@H](Br)C[C@@](O)(n1cncn1)[C@]1(NCc2ccccc2)CCNC1, calculated (gas phase, atoms numbered as in the SMILES, hydrogens last, ±0.4 kJ/mol)**

conformer: shape, energy above the lowest (kJ/mol)
1: H25-O1-C2-Br3 -67°; O1-C2-C4-C5 -63°; C2-C4-C5-O6 70°; C4-C5-O6-H29 -32°; C4-C5-N7-C8 -110°; hydrogen bond O6-H···O1 1.98 Å; hydrogen bond N13-H···N11 2.10 Å, 0.0
2: H25-O1-C2-Br3 -67°; O1-C2-C4-C5 -176°; C2-C4-C5-O6 -74°; C4-C5-O6-H29 41°; C4-C5-N7-C8 -142°, 5.6
3: H25-O1-C2-Br3 110°; O1-C2-C4-C5 -52°; C2-C4-C5-O6 64°; C4-C5-O6-H29 -163°; C4-C5-N7-C8 -109°; hydrogen bond O1-H···O6 2.11 Å; hydrogen bond O6-H···N13 2.09 Å, 12.3
4: H25-O1-C2-Br3 58°; O1-C2-C4-C5 -87°; C2-C4-C5-O6 178°; C4-C5-O6-H29 -163°; C4-C5-N7-C8 -109°; hydrogen bond O6-H···N13 1.93 Å, 13.0
5: H25-O1-C2-Br3 -67°; O1-C2-C4-C5 -173°; C2-C4-C5-O6 -67°; C4-C5-O6-H29 39°; C4-C5-N7-C8 -152°, 16.3